# Reaction thermochemistry (computed, gas phase, 298.15 K, from a machine-learned potential, ±0.8 kcal/mol)

reaction	heat of reaction (kcal/mol)	Gibbs energy of reaction (kcal/mol)
C=CC(OC=CBr)c1ccc(C)cc1 + Cl = C=CC(OC=CCl)c1ccc(C)cc1 + Br	1.8	1.6
C=CC(OC=CBr)c1ccc(C)cc1 + BrBr = C=CC(OC(Br)C(Br)Br)c1ccc(C)cc1	-26.9	-14.5
C=CC(OC=CBr)c1ccc(C)cc1 + O = C=CC(OCC(O)Br)c1ccc(C)cc1	-13.2	-1.4
C=CC(OC=CBr)c1ccc(C)cc1 + C=CC=C = Cc1ccc(C(OC=CBr)C2CC=CCC2)cc1	-41.4	-26.0
C=CC(OC=CBr)c1ccc(C)cc1 + O[N+](=O)[O-] = C=CC(OC=CBr)c1ccc(C)c([N+](=O)[O-])c1 + O	-27.7	-24.8
C=CC(OC=CBr)c1ccc(C)cc1 + C = C=C + Cc1ccc(C(C)OC=CBr)cc1	3.2	2.3
C=CC(OC=CBr)c1ccc(C)cc1 + Br = Cc1ccc(C(CCBr)OC=CBr)cc1	-19.8	-8.6
C=CC(OC=CBr)c1ccc(C)cc1 + ClCl = C=CC(OC=CBr)c1ccc(C)c(Cl)c1 + Cl	-30.1	-28.7